**Enthalpies of isomers, computed (gas phase, 298.15 K)**

C6H12O4 (±0.2 kcal/mol):

isomer: ΔH relative to the lowest isomer listed (kcal/mol)
CO[C@@H](O)[C@H](O)CC(C)=O: 0.8
CO[C@@H](O)[C@@H](O)CC(C)=O: 0.0

C6H7NO4 (±0.2 kcal/mol):

C[C@@H]1C(=O)NC(=O)[C@@H]1C(=O)O: 2.0
C[C@@H]1C(=O)NC(=O)[C@H]1C(=O)O: 0.0

C12H18S (±0.6 kcal/mol):

C=C[C@@H](S/C=C\C#CC)C(C)(C)C: 61.2
CCC[C@@H](S)CCc1ccccc1: 0.0

C10H10N2O3 (±0.2 kcal/mol):

C[C@@H]1NC(=O)[C@@H]1c1ccc([N+](=O)[O-])cc1: 0.1
C[C@@H]1NC(=O)[C@H]1c1ccc([N+](=O)[O-])cc1: 0.0

C9H7NO (±0.2 kcal/mol):

C#C[C@@H]1O[C@@H]1c1ccncc1: 0.2
C#C[C@@H]1O[C@H]1c1ccncc1: 0.0

C4H8N4O3S2 (±0.6 kcal/mol):

CS(=O)(=O)c1snnc1NCNO: 2.4
COCSCS(=O)(=O)c1nn[nH]n1: 0.0